**Geometry (calculated, isolated molecules, Å, at the energy minimum)**

26
C10H12N2O2
H 0.9483 1.9552 -0.0409
N -1.7552 2.0130 1.0571
N 0.9509 2.9582 -0.0964
C 1.4125 -4.1869 0.3239
H 1.7846 -3.7704 1.2614
C -0.1225 -1.8716 0.5926
H -1.3377 2.2026 -1.0315
C -0.9844 2.9675 1.3844
H -1.0714 3.3697 2.3902
O 1.4305 -3.2208 -0.7095
H 0.4069 -4.5817 0.4765
C 0.6552 -2.1192 -0.5361
H -2.7448 1.2481 -0.5721
O -0.0176 4.9261 0.4795
H 2.0693 -4.9855 -0.0032
H 1.2835 -1.3988 -2.4465
H -0.0664 0.6740 -2.3066
C -0.8772 0.2243 -0.3686
H -1.4791 -0.5150 1.5461
H -0.1499 -2.5703 1.4141
C -0.8805 -0.7048 0.6662
C 0.6715 -1.1937 -1.5799
C -0.0863 -0.0376 -1.4904
C 0.0200 3.7118 0.5333
C -1.7137 1.4797 -0.3030
H 1.6533 3.4261 -0.6406
SMILES: COc1ccc(C/N=C\C(N)=O)cc1

30
C12H15NO2
H 1.1134 1.4419 -2.5818
H -1.8825 -2.6027 1.9291
C -0.5942 1.7226 0.8586
O -1.9323 3.4922 0.1336
H -2.7419 3.8285 -1.7471
C 2.0762 -0.3985 -0.8106
C 1.8128 -2.4016 0.3351
C -0.9630 2.5902 -0.1738
H -3.1048 5.0047 -0.4655
H 0.7202 -4.1113 -0.2762
H -1.0867 1.8179 1.8156
H 0.6579 0.1034 1.4525
N 1.4830 -1.7240 -0.6847
C 1.1539 -3.7152 0.6395
H 1.8644 -4.4155 1.0728
O 0.3010 -3.5199 2.8580
H -1.1050 -2.2243 0.3594
H 2.4831 -0.3018 -1.8165
H 2.8950 -0.2607 -0.0929
C -0.3439 2.4898 -1.4140
C -1.2569 -2.9830 1.1278
C 0.6393 1.5179 -1.6117
H -1.5007 4.9965 -1.2295
C -2.3333 4.3750 -0.8954
H -1.7481 -3.8324 0.6504
H 2.5309 -2.0287 1.0744
C 0.3836 0.7701 0.6439
C 1.0187 0.6537 -0.5970
H -0.6099 3.1471 -2.2271
C 0.0698 -3.4320 1.6731
SMILES: COc1ccc(C/N=C/CC(C)=O)cc1

30
C12H15NO2
C -0.7254 0.6803 3.0039
C -0.3947 -0.7389 2.6287
C 1.8023 0.0255 -1.4747
H -0.2305 -3.0385 1.1021
H 2.5967 -0.4862 -1.9987
C 1.9647 0.4633 -0.1718
H -1.6464 0.8177 3.5627
H 0.6413 -0.8574 2.3192
H -1.5341 -0.5338 -3.5719
H -1.3996 1.0516 -1.9545
H -1.0848 1.8140 0.3451
C 1.1520 1.5969 1.9270
N -0.0783 1.7337 2.7065
C -0.7292 -2.2318 0.5635
H -0.9262 1.0162 -4.2036
C 0.5881 0.2330 -2.1335
H -0.5762 -0.4966 -5.0684
C -0.4485 0.8843 -1.4738
C 0.9333 1.1182 0.5088
O 0.5149 -0.2450 -3.4041
H 1.8539 0.9217 2.4258
H 0.0295 -1.7185 -0.0315
O -2.4764 -0.8830 1.4674
H 2.9081 0.2873 0.3306
C -0.2658 1.3224 -0.1610
H -1.5016 -2.6315 -0.0863
H 1.6247 2.5786 1.9076
C -1.3252 -1.2497 1.5310
C -0.7066 -0.0465 -4.0902
H -0.5600 -1.3872 3.4943
SMILES: COc1ccc(C/N=C\CC(C)=O)cc1

26
C10H13NO2
C 1.5216 0.8992 1.0147
O -0.9188 -2.4427 -2.8504
C -0.5706 2.0653 3.8784
C -1.3279 -1.9137 -4.0958
C -0.1147 -0.2305 -2.2356
C -0.3377 -1.5771 -1.9778
O -0.7454 0.7942 4.4402
H 0.4666 2.9675 2.1249
H -0.4008 0.2152 -3.1754
N 0.7217 0.9123 2.2320
H -0.4762 -1.5299 -4.6605
H -0.2812 0.1866 3.8481
C 0.2721 2.0220 2.6410
H -0.0967 2.7363 4.6022
H 2.4997 0.4920 1.2775
C 0.8757 0.0350 -0.0347
H 0.6535 1.6122 -1.4613
C 0.6444 -1.3237 0.2064
H -1.7801 -2.7372 -4.6377
H 1.6714 1.9103 0.6197
H 0.9325 -1.7508 1.1577
H -1.5401 2.5063 3.6224
C 0.0452 -2.1220 -0.7481
H -0.1385 -3.1715 -0.5688
H -2.0629 -1.1179 -3.9639
C 0.4873 0.5624 -1.2552
SMILES: COc1ccc(C/N=C/CO)cc1

23
C9H11NOS
C 0.2157 1.0835 -1.2903
C 0.2683 -1.5274 1.4980
N 1.5010 -2.1631 1.0710
C -1.8268 1.2402 -0.0232
C 0.6320 0.0364 -0.4644
H 1.5862 -0.4377 -0.6398
H -2.0385 -0.1348 1.5918
O -1.5200 2.7099 -1.8137
H -0.5276 -2.2795 1.5603
H 2.8707 -3.6040 1.5002
H 0.8608 1.4087 -2.0917
C -0.7242 3.1642 -2.8891
S 1.1922 -3.7028 3.2706
H -2.7836 1.7175 0.1327
C -1.0162 1.6868 -1.0696
H 0.3991 -1.1311 2.5131
C 1.9526 -3.1031 1.7850
H -0.5427 2.3657 -3.6106
H 2.1190 -4.6348 3.5081
C -1.3994 0.2038 0.7852
C -0.1623 -0.4143 0.5771
H -1.2879 3.9599 -3.3643
H 0.2315 3.5561 -2.5364
SMILES: COc1ccc(C/N=C\S)cc1

20
C4H11BNO2P
H 2.9793 -0.7353 2.4908
P 1.5548 0.9203 1.4443
H 1.7296 -1.5396 1.5194
H -2.5248 1.4739 -0.6541
O -3.4366 -0.9723 -1.9444
H 1.3342 -0.8411 3.1050
C 2.3516 0.7371 -0.1913
H 2.0473 1.5634 -0.8297
H 2.0750 -0.2019 -0.6705
H -0.8416 0.3031 1.8172
H -0.3965 -0.1893 -2.1619
H -2.5617 0.1215 0.4720
H 3.4325 0.7772 -0.0628
C 1.9296 -0.7136 2.2017
B -2.2227 -0.4218 -1.6778
H -3.4204 -1.4971 -2.7477
C -0.1775 0.5954 0.9906
N -0.6325 0.7628 -0.1846
O -1.1676 -0.6585 -2.5012
C -2.0522 0.5158 -0.4149
SMILES: CP(C)/C=N/CB(O)O